Tautomers, computed (gas phase, 298.15 K, machine-learned potential, ±0.8 kcal/mol):

| tautomer A | tautomer B | ΔH (A to B) (kcal/mol) | ΔG (A to B) (kcal/mol) |
| --- | --- | --- | --- |
| CC(C)(C)CNS(=O)(=O)c1cccc(C(N)=O)c1 | CC(C)(C)CNS(=O)(=O)c1cccc(C(=N)O)c1 | 11.8 | 12.1 |